Geometry, computed (gas phase, Å, at the energy minimum)

16
C4H3F3O5S
C -0.26 1.01 3.19
O -0.35 -1.62 0.11
O -0.74 0.96 -2.24
S 0.29 0.05 -1.86
O 0.30 1.75 0.63
O -0.28 0.13 2.13
F -0.57 0.30 4.26
C -0.07 -0.49 -0.14
H -0.93 -1.81 -2.61
H 0.28 -1.20 -3.77
F -1.16 1.97 3.04
C 0.09 -1.46 -2.73
C 0.01 0.63 0.89
F 0.93 1.55 3.36
H 0.81 -2.19 -2.37
O 1.67 0.43 -1.89

Structure: CS(=O)(=O)C(=O)C(=O)OC(F)(F)F

29
C12H16S
C 0.11 -0.34 -0.21
H 0.99 1.60 0.12
S 0.41 1.89 -4.29
H -1.98 -0.55 -0.73
H -1.49 1.09 -0.34
H 0.07 -3.35 3.36
H 0.39 -1.26 -0.73
H 2.24 1.72 -2.02
H -0.11 2.43 -2.09
H 0.39 -2.76 0.98
H 0.72 0.65 -4.69
H -0.94 0.72 4.22
C 1.45 0.98 -1.89
H -0.60 -1.61 4.99
C -0.46 -1.35 3.95
H 2.16 0.29 0.04
C -1.18 0.18 -0.86
C -0.65 -0.05 3.52
H -0.72 -0.44 -2.87
C 0.17 1.48 -2.54
C -0.09 -0.69 1.25
C -0.46 0.28 2.18
H -1.88 0.87 -2.78
C 0.10 -2.00 1.69
C 1.24 0.67 -0.41
C -0.08 -2.33 3.03
C -0.97 0.48 -2.34
H -0.62 1.31 1.86
H 1.78 0.07 -2.40

Structure: S[C@H]1CC[C@H](c2ccccc2)CC1

18
C6H9F3
C 1.68 -0.19 -0.78
C -1.50 1.42 0.81
F -1.18 -2.00 0.68
C 0.77 0.52 0.18
H 1.42 -1.40 1.07
H -0.14 2.25 -0.64
F 0.29 -3.15 -0.38
C -0.46 1.26 -0.29
C 0.88 -0.98 0.23
H 2.74 -0.14 -0.64
H 1.34 -0.25 -1.80
F -0.75 -1.56 -1.39
H -2.35 1.99 0.46
H -1.86 0.45 1.15
H 1.27 1.00 1.02
H -0.90 0.76 -1.15
H -1.07 1.94 1.67
C -0.19 -1.91 -0.22

Structure: CC[C@@H]1C[C@@H]1C(F)(F)F

18
C6H9F3
C -0.91 1.87 0.85
H -1.00 -0.71 -1.98
C 0.63 -0.06 1.62
H 1.27 0.73 -0.32
H -1.44 -0.21 0.81
C 0.59 -1.33 -0.66
C 0.00 -1.12 -2.05
H 1.20 0.68 2.15
F -1.60 2.22 -0.24
F -1.67 2.19 1.91
C 0.66 -0.05 0.12
H 1.59 -1.76 -0.74
H -0.02 -2.05 -0.10
H -0.05 -2.05 -2.61
H 0.53 -1.01 2.12
H 0.61 -0.42 -2.62
C -0.57 0.42 0.84
F 0.18 2.65 0.90

Structure: CC[C@@H]1C[C@H]1C(F)(F)F

27
C9H15NO2
C 2.14 -0.26 2.04
C -0.74 -2.92 0.38
H -0.60 1.69 0.24
H -1.51 -2.88 -0.40
H 1.22 -0.71 2.40
H 2.62 0.26 2.86
H -2.38 -0.62 -2.10
H 2.79 -1.08 1.72
C -1.87 1.41 -1.45
H 2.01 -0.63 -0.79
H -2.21 2.43 -1.56
C -2.34 0.42 -2.41
H -1.19 -2.63 1.32
C 1.28 0.06 -0.35
C 1.87 0.67 0.89
C -1.44 1.05 -0.05
H -3.01 0.72 -3.20
C 0.04 -0.75 -0.06
H 2.59 2.41 1.83
C 2.15 1.97 0.95
O -1.02 0.96 -2.51
N -1.16 -0.36 0.10
O 0.35 -2.06 0.05
H 1.05 0.82 -1.09
H -0.32 -3.92 0.44
H -2.27 1.30 0.62
H 1.94 2.63 0.12

Structure: C=C(C)C/C(=N\C[C@@H]1CO1)OC

19
C8H10S
C -1.70 -1.26 -0.30
C -0.36 -0.60 -0.49
H -0.52 2.79 0.24
C -0.50 -1.79 0.42
H 0.14 -0.80 -1.43
H 4.26 -0.21 -0.63
S -2.12 2.00 -1.32
H 0.93 0.21 1.92
H -0.45 -1.62 1.49
C -0.09 0.74 0.10
C 2.34 0.44 0.40
H -2.10 -1.84 -1.12
C -0.78 1.84 -0.21
C 1.09 0.85 1.04
H -0.08 -2.73 0.09
H -2.14 0.74 -1.74
H 1.19 1.87 1.40
C 3.36 0.09 -0.15
H -2.44 -0.73 0.28

Structure: C#CC/C(=C/S)C1CC1